Tautomers (computed, isolated molecules, 298.15 K, ±2 kJ/mol):

tautomer A: tautomer B; ΔH (A to B) (kJ/mol); ΔG (A to B) (kJ/mol); B at equilibrium (%)
NNc1cn[nH]c1S(N)(=O)=O: NNc1c[nH]nc1S(N)(=O)=O; -1.3; -1.2; 62